**Computed conformers (isolated molecules, atoms numbered as in the SMILES, hydrogens last, machine-learned potential, ±0.1 kcal/mol)**

C=C/C=C(\C(=O)OC)[Si](C)(C)C

conformer: shape, energy above the lowest (kcal/mol)
1: C1-C2-C3-C4 180°; C3-C4-C5-O6 22°; C4-C5-O7-C8 -179°; C3-C4-Si9-C10 110°, 0.00
2: C1-C2-C3-C4 179°; C3-C4-C5-O6 -152°; C4-C5-O7-C8 178°; C3-C4-Si9-C10 -131°, 0.71
3: C1-C2-C3-C4 -39°; C3-C4-C5-O6 118°; C4-C5-O7-C8 -180°; C3-C4-Si9-C10 16°, 4.39

C=C/C=C(/C(=O)OC)c1ccc(Cl)cc1

1: C1-C2-C3-C4 -178°; C3-C4-C5-O6 2°; C4-C5-O7-C8 180°; C3-C4-C9-C10 -121°, 0.00
2: C1-C2-C3-C4 180°; C3-C4-C5-O6 179°; C4-C5-O7-C8 -180°; C3-C4-C9-C10 -90°, 1.03
3: C1-C2-C3-C4 -30°; C3-C4-C5-O6 -2°; C4-C5-O7-C8 -180°; C3-C4-C9-C10 -65°, 3.95
4: C1-C2-C3-C4 -33°; C3-C4-C5-O6 -176°; C4-C5-O7-C8 -180°; C3-C4-C9-C10 -59°, 4.26

C=C/C=C(/C(=O)OC)c1ccc(F)cc1

1: C1-C2-C3-C4 -177°; C3-C4-C5-O6 176°; C4-C5-O7-C8 -180°; C3-C4-C9-C10 55°, 0.00
2: C1-C2-C3-C4 -179°; C3-C4-C5-O6 0°; C4-C5-O7-C8 -180°; C3-C4-C9-C10 -90°, 0.40
3: C1-C2-C3-C4 -30°; C3-C4-C5-O6 -4°; C4-C5-O7-C8 -179°; C3-C4-C9-C10 -63°, 3.96
4: C1-C2-C3-C4 -33°; C3-C4-C5-O6 -179°; C4-C5-O7-C8 180°; C3-C4-C9-C10 -58°, 4.24

C=C/C=C(/C(=O)OC)c1ccc(OC)cc1

1: C1-C2-C3-C4 177°; C3-C4-C5-O6 -3°; C4-C5-O7-C8 -180°; C3-C4-C9-C10 -57°; C11-C12-O13-C14 179°, 0.00
2: C1-C2-C3-C4 176°; C3-C4-C5-O6 -179°; C4-C5-O7-C8 -180°; C3-C4-C9-C10 -51°; C11-C12-O13-C14 -179°, 0.02
3: C1-C2-C3-C4 176°; C3-C4-C5-O6 -179°; C4-C5-O7-C8 179°; C3-C4-C9-C10 128°; C11-C12-O13-C14 179°, 0.04